# Bond dissociation enthalpies, computed (gas phase, 298.15 K, from a machine-learned potential, ±2 kJ/mol)

## C=Cc1cccc(C(=O)CC#N)c1

bond	radicals formed	bond dissociation enthalpy (kJ/mol)
C-C	[CH]=C (vinyl radical) + N#CCC(=O)c1c[c]ccc1	487.3
C-C	C=Cc1c[c]ccc1 + N#CC[C]=O	419.0
C-C	C=Cc1cccc([C]=O)c1 + [CH2]C#N	313.0
C-C	[CH2]C(=O)c1cccc(C=C)c1 + [C]#N	470.3
C-H	[CH]=Cc1cccc(C(=O)CC#N)c1 + [H] (hydrogen atom)	465.1
C-H	C=[C]c1cccc(C(=O)CC#N)c1 + [H] (hydrogen atom)	434.2
C-H	C=Cc1[c]ccc(C(=O)CC#N)c1 + [H] (hydrogen atom)	471.4
C-H	C=Cc1c[c]cc(C(=O)CC#N)c1 + [H] (hydrogen atom)	472.9
C-H	C=Cc1cc[c]c(C(=O)CC#N)c1 + [H] (hydrogen atom)	471.4
C-H	C=Cc1cccc(C(=O)[CH]C#N)c1 + [H] (hydrogen atom)	377.4
C-H	C=Cc1[c]c(C(=O)CC#N)ccc1 + [H] (hydrogen atom)	464.9

## C=Cc1cccc(C(=O)CC(=O)OC)c1

bond	radicals formed	bond dissociation enthalpy (kJ/mol)
C-C	[CH]=C (vinyl radical) + COC(=O)CC(=O)c1c[c]ccc1	487.6
C-C	C=Cc1c[c]ccc1 + COC(=O)C[C]=O	416.2
C-C	C=Cc1cccc([C]=O)c1 + [CH2]C(=O)OC	332.1
C-C	[CH2]C(=O)c1cccc(C=C)c1 + CO[C]=O	364.0
C-O	C=Cc1cccc(C(=O)C[C]=O)c1 + C[O] (methoxy radical)	423.3
C-O	C=Cc1cccc(C(=O)CC([O])=O)c1 + [CH3] (methyl radical)	372.6
C-H	[CH]=Cc1cccc(C(=O)CC(=O)OC)c1 + [H] (hydrogen atom)	466.8
C-H	C=[C]c1cccc(C(=O)CC(=O)OC)c1 + [H] (hydrogen atom)	435.3
C-H	C=Cc1[c]ccc(C(=O)CC(=O)OC)c1 + [H] (hydrogen atom)	471.9
C-H	C=Cc1c[c]cc(C(=O)CC(=O)OC)c1 + [H] (hydrogen atom)	472.0
C-H	C=Cc1cc[c]c(C(=O)CC(=O)OC)c1 + [H] (hydrogen atom)	473.2
C-H	C=Cc1cccc(C(=O)[CH]C(=O)OC)c1 + [H] (hydrogen atom)	404.0
C-H	[CH2]OC(=O)CC(=O)c1cccc(C=C)c1 + [H] (hydrogen atom)	417.8
C-H	C=Cc1[c]c(C(=O)CC(=O)OC)ccc1 + [H] (hydrogen atom)	464.8

## C=Cc1cccc(C(=O)CC(C)C)c1

bond	radicals formed	bond dissociation enthalpy (kJ/mol)
C-C	[CH]=C (vinyl radical) + CC(C)CC(=O)c1c[c]ccc1	484.9
C-C	C=Cc1c[c]ccc1 + CC(C)C[C]=O	408.8
C-C	C=Cc1cccc([C]=O)c1 + [CH2]C(C)C	353.8
C-C	[CH2]C(=O)c1cccc(C=C)c1 + C[CH]C (isopropyl radical)	345.9
C-C	C=Cc1cccc(C(=O)C[CH]C)c1 + [CH3] (methyl radical)	369.9
C-H	[CH]=Cc1cccc(C(=O)CC(C)C)c1 + [H] (hydrogen atom)	463.8
C-H	C=[C]c1cccc(C(=O)CC(C)C)c1 + [H] (hydrogen atom)	432.7
C-H	C=Cc1[c]ccc(C(=O)CC(C)C)c1 + [H] (hydrogen atom)	469.7
C-H	C=Cc1c[c]cc(C(=O)CC(C)C)c1 + [H] (hydrogen atom)	471.8
C-H	C=Cc1cc[c]c(C(=O)CC(C)C)c1 + [H] (hydrogen atom)	468.8
C-H	C=Cc1cccc(C(=O)[CH]C(C)C)c1 + [H] (hydrogen atom)	385.0
C-H	C=Cc1cccc(C(=O)C[C](C)C)c1 + [H] (hydrogen atom)	404.5
C-H	[CH2]C(C)CC(=O)c1cccc(C=C)c1 + [H] (hydrogen atom)	426.3
C-H	C=Cc1[c]c(C(=O)CC(C)C)ccc1 + [H] (hydrogen atom)	465.8

## C=Cc1cccc(C(=O)CC(F)(F)F)c1

bond	radicals formed	bond dissociation enthalpy (kJ/mol)
C-C	[CH]=C (vinyl radical) + O=C(CC(F)(F)F)c1c[c]ccc1	486.1
C-C	C=Cc1c[c]ccc1 + O=[C]CC(F)(F)F	410.9
C-C	C=Cc1cccc([C]=O)c1 + [CH2]C(F)(F)F	348.5
C-C	[CH2]C(=O)c1cccc(C=C)c1 + F[C](F)F	383.7
C-F	C=Cc1cccc(C(=O)C[C](F)F)c1 + [F] (fluorine atom)	529.5
C-H	[CH]=Cc1cccc(C(=O)CC(F)(F)F)c1 + [H] (hydrogen atom)	464.0
C-H	C=[C]c1cccc(C(=O)CC(F)(F)F)c1 + [H] (hydrogen atom)	432.9
C-H	C=Cc1[c]ccc(C(=O)CC(F)(F)F)c1 + [H] (hydrogen atom)	470.5
C-H	C=Cc1c[c]cc(C(=O)CC(F)(F)F)c1 + [H] (hydrogen atom)	473.1
C-H	C=Cc1cc[c]c(C(=O)CC(F)(F)F)c1 + [H] (hydrogen atom)	468.8
C-H	C=Cc1cccc(C(=O)[CH]C(F)(F)F)c1 + [H] (hydrogen atom)	411.7
C-H	C=Cc1[c]c(C(=O)CC(F)(F)F)ccc1 + [H] (hydrogen atom)	464.9

## C=Cc1cccc(C(=O)CC2CC2)c1

bond	radicals formed	bond dissociation enthalpy (kJ/mol)
C-C	[CH]=C (vinyl radical) + O=C(CC1CC1)c1c[c]ccc1	484.8
C-C	C=Cc1c[c]ccc1 + O=[C]CC1CC1	408.6
C-C	C=Cc1cccc([C]=O)c1 + [CH2]C1CC1	339.2
C-C	[CH2]C(=O)c1cccc(C=C)c1 + [CH]1CC1	388.0
C-H	[CH]=Cc1cccc(C(=O)CC2CC2)c1 + [H] (hydrogen atom)	463.8
C-H	C=[C]c1cccc(C(=O)CC2CC2)c1 + [H] (hydrogen atom)	432.6
C-H	C=Cc1[c]ccc(C(=O)CC2CC2)c1 + [H] (hydrogen atom)	469.6
C-H	C=Cc1c[c]cc(C(=O)CC2CC2)c1 + [H] (hydrogen atom)	471.7
C-H	C=Cc1cc[c]c(C(=O)CC2CC2)c1 + [H] (hydrogen atom)	468.5
C-H	C=Cc1cccc(C(=O)[CH]C2CC2)c1 + [H] (hydrogen atom)	367.7
C-H	C=Cc1cccc(C(=O)C[C]2CC2)c1 + [H] (hydrogen atom)	444.3
C-H	C=Cc1cccc(C(=O)CC2[CH]C2)c1 + [H] (hydrogen atom)	455.4
C-H	C=Cc1[c]c(C(=O)CC2CC2)ccc1 + [H] (hydrogen atom)	464.8

## C=Cc1cccc(C(=O)CC=O)c1

bond	radicals formed	bond dissociation enthalpy (kJ/mol)
C-C	[CH]=C (vinyl radical) + O=CCC(=O)c1c[c]ccc1	487.0
C-C	C=Cc1c[c]ccc1 + O=[C]CC=O	414.8
C-C	C=Cc1cccc([C]=O)c1 + [CH2]C=O	318.4
C-C	[CH2]C(=O)c1cccc(C=C)c1 + [CH]=O (formyl radical)	321.5
C-H	[CH]=Cc1cccc(C(=O)CC=O)c1 + [H] (hydrogen atom)	468.7
C-H	C=[C]c1cccc(C(=O)CC=O)c1 + [H] (hydrogen atom)	434.7
C-H	C=Cc1[c]ccc(C(=O)CC=O)c1 + [H] (hydrogen atom)	471.3
C-H	C=Cc1c[c]cc(C(=O)CC=O)c1 + [H] (hydrogen atom)	472.1
C-H	C=Cc1cc[c]c(C(=O)CC=O)c1 + [H] (hydrogen atom)	472.7
C-H	C=Cc1cccc(C(=O)[CH]C=O)c1 + [H] (hydrogen atom)	377.9
C-H	C=Cc1cccc(C(=O)C[C]=O)c1 + [H] (hydrogen atom)	377.1
C-H	C=Cc1[c]c(C(=O)CC=O)ccc1 + [H] (hydrogen atom)	468.0

## C=Cc1cccc(C(=O)CCO)c1

bond	radicals formed	bond dissociation enthalpy (kJ/mol)
C-C	[CH]=C (vinyl radical) + O=C(CCO)c1c[c]ccc1	485.5
C-C	C=Cc1c[c]ccc1 + O=[C]CCO	415.1
C-C	C=Cc1cccc([C]=O)c1 + [CH2]CO	363.5
C-C	[CH2]C(=O)c1cccc(C=C)c1 + [CH2]O	349.9
C-O	[CH2]CC(=O)c1cccc(C=C)c1 + [OH] (hydroxyl radical)	403.5
C-H	[CH]=Cc1cccc(C(=O)CCO)c1 + [H] (hydrogen atom)	463.9
C-H	C=[C]c1cccc(C(=O)CCO)c1 + [H] (hydrogen atom)	433.1
C-H	C=Cc1[c]ccc(C(=O)CCO)c1 + [H] (hydrogen atom)	470.0
C-H	C=Cc1c[c]cc(C(=O)CCO)c1 + [H] (hydrogen atom)	472.5
C-H	C=Cc1cc[c]c(C(=O)CCO)c1 + [H] (hydrogen atom)	469.8
C-H	C=Cc1cccc(C(=O)[CH]CO)c1 + [H] (hydrogen atom)	393.4
C-H	C=Cc1cccc(C(=O)C[CH]O)c1 + [H] (hydrogen atom)	398.0
O-H	C=Cc1cccc(C(=O)CC[O])c1 + [H] (hydrogen atom)	452.6
C-H	C=Cc1[c]c(C(=O)CCO)ccc1 + [H] (hydrogen atom)	469.6

## C=Cc1cccc(C(=O)CCc2ccccc2)c1

bond	radicals formed	bond dissociation enthalpy (kJ/mol)
C-C	[CH]=C (vinyl radical) + O=C(CCc1ccccc1)c1c[c]ccc1	487.4
C-C	C=Cc1c[c]ccc1 + O=[C]CCc1ccccc1	412.7
C-C	C=Cc1cccc([C]=O)c1 + [CH2]Cc1ccccc1	358.9
C-C	[CH2]C(=O)c1cccc(C=C)c1 + [CH2]c1ccccc1 (benzyl radical)	306.0
C-C	[CH2]CC(=O)c1cccc(C=C)c1 + [c]1ccccc1 (phenyl radical)	433.5
C-H	[CH]=Cc1cccc(C(=O)CCc2ccccc2)c1 + [H] (hydrogen atom)	466.4
C-H	C=[C]c1cccc(C(=O)CCc2ccccc2)c1 + [H] (hydrogen atom)	434.7
C-H	C=Cc1[c]ccc(C(=O)CCc2ccccc2)c1 + [H] (hydrogen atom)	472.7
C-H	C=Cc1c[c]cc(C(=O)CCc2ccccc2)c1 + [H] (hydrogen atom)	471.5
C-H	C=Cc1cc[c]c(C(=O)CCc2ccccc2)c1 + [H] (hydrogen atom)	471.8
C-H	C=Cc1cccc(C(=O)[CH]Cc2ccccc2)c1 + [H] (hydrogen atom)	386.3
C-H	C=Cc1cccc(C(=O)C[CH]c2ccccc2)c1 + [H] (hydrogen atom)	372.6
C-H	C=Cc1cccc(C(=O)CCc2[c]cccc2)c1 + [H] (hydrogen atom)	470.5
C-H	C=Cc1cccc(C(=O)CCc2c[c]ccc2)c1 + [H] (hydrogen atom)	470.4
C-H	C=Cc1cccc(C(=O)CCc2cc[c]cc2)c1 + [H] (hydrogen atom)	472.9
C-H	C=Cc1[c]c(C(=O)CCc2ccccc2)ccc1 + [H] (hydrogen atom)	464.5